A relaxed molecule: computed positions (bohr); atoms in no particular order

| atom | x (bohr) | y (bohr) | z (bohr) |
| --- | --- | --- | --- |
| O1 | 0.380 | -3.110 | -2.213 |
| C2 | 1.335 | -3.605 | 3.846 |
| O3 | 2.460 | 1.003 | -3.872 |
| C4 | 0.800 | 1.285 | -1.869 |
| C5 | -0.202 | -1.256 | -0.996 |
| H6 | -3.840 | -1.434 | 0.594 |
| C7 | 0.020 | 5.972 | -3.572 |
| H8 | -1.240 | 7.415 | -4.312 |
| H9 | 1.456 | 5.476 | -4.953 |
| S10 | -1.894 | 3.250 | -2.935 |
| C11 | -1.324 | -3.711 | 2.853 |
| C12 | -1.897 | -1.380 | 1.283 |
| H13 | 1.647 | 2.289 | -0.273 |
| O14 | -3.424 | 3.843 | -0.659 |
| O15 | 2.849 | -1.984 | 3.332 |
| H16 | 0.854 | 6.592 | -1.797 |
| H17 | 2.388 | -0.779 | -4.306 |
| O18 | 1.865 | -5.551 | 5.388 |
| H19 | 3.603 | -5.346 | 5.905 |
| H20 | -1.714 | 0.345 | 2.384 |
| H21 | -2.617 | -3.885 | 4.445 |
| H22 | -1.507 | -5.428 | 1.731 |

Bonds of each atom but hydrogen, with their lengths:
O1: C5 2.293
C2: C11 2.840, O15 2.277, O18 2.539
O3: C4 2.617, H17 1.836
C4: O3 2.617, C5 2.868, S10 3.501, H13 2.067
C5: O1 2.293, C4 2.868, C12 2.843
C7: H8 2.054, H9 2.053, S10 3.388, H16 2.057
S10: C4 3.501, C7 3.388, O14 2.806
C11: C2 2.840, C12 2.868, H21 2.058, H22 2.059
C12: C5 2.843, H6 2.062, C11 2.868, H20 2.055
O14: S10 2.806
O15: C2 2.277
O18: C2 2.539, H19 1.825

Double bonds: O1=C5, C2=O15, S10=O14

C4 [C@H]: H13, O3, C5 anticlockwise seen from S10

SMILES: C[S@](=O)[C@H](O)C(=O)CCC(=O)O

Atoms in the order of the SMILES: C7, S10, O14, C4, O3, C5, O1, C12, C11, C2, O15, O18